## Calculated reaction energies (isolated molecules, 298.15 K, ±0.8 kcal/mol)

reaction	type	ΔH (kcal/mol)
CC(C)CC=NCC#N + O ⇌ CC(C)CC=NCC(N)=O	addition of water to the C≡N bond	-22.4
CC(C)CC=NCC#N + [H][H] ⇌ CC(C)CCNCC#N	hydrogenation of the C=N bond	-21.8
CC(C)(C)C(CN)NC(=O)c1ccccc1 + ClCl ⇌ CC(C)(CCl)C(CN)NC(=O)c1ccccc1 + Cl	chlorination of a saturated carbon	-28.4
CC(C)(C)C(CN)NC(=O)c1ccccc1 + ClCl ⇌ CC(C)(C)C(Cl)(CN)NC(=O)c1ccccc1 + Cl	chlorination of a saturated carbon	-28.9